Computed positions (Å), relaxed molecules. Atoms in the order of the SMILES, hydrogens last

# C[S@](=O)CF

atom	x (Å)	y (Å)	z (Å)
C1	0.530	1.243	-0.015
S2	0.087	-0.121	1.060
O3	1.317	-0.908	1.313
C4	-0.772	-1.076	-0.227
F5	-1.871	-0.391	-0.685
H6	1.079	1.961	0.589
H7	1.162	0.860	-0.814
H8	-0.378	1.697	-0.407
H9	-0.068	-1.249	-1.040
H10	-1.084	-2.013	0.229

# COC(=O)[C@H]1CC[C@H](C=O)C1=O

atom	x (Å)	y (Å)	z (Å)
C1	2.636	1.875	2.110
O2	1.915	1.495	0.929
C3	1.309	0.308	1.011
O4	1.384	-0.429	1.961
C5	0.489	0.021	-0.218
C6	0.407	-1.447	-0.621
C7	-0.900	-1.542	-1.420
C8	-1.862	-0.629	-0.674
C9	-2.916	0.059	-1.508
O10	-3.065	-0.143	-2.687
C11	-0.975	0.411	0.019
O12	-1.369	1.360	0.643
H13	3.059	2.846	1.889
H14	1.958	1.932	2.956
H15	3.417	1.150	2.321
H16	0.842	0.643	-1.044
H17	1.273	-1.770	-1.194
H18	0.354	-2.052	0.284
H19	-0.764	-1.162	-2.432
H20	-1.268	-2.562	-1.501
H21	-2.382	-1.149	0.138
H22	-3.541	0.785	-0.965